## Calculated enthalpies of isomers (gas phase, 298.15 K, from a machine-learned potential, ±0.2 kcal/mol)

### C7H12FNO

| isomer | ΔH relative to the lowest isomer listed (kcal/mol) |
| --- | --- |
| CC(=O)CCN(C)/C=C\F | 0.0 |
| CC(=O)CCN(C)/C=C/F | 0.2 |

### C8H12O5

| isomer | ΔH relative to the lowest isomer listed (kcal/mol) |
| --- | --- |
| CC(=O)O[C@H]1C(=O)OC[C@@H]1CCO | 0.0 |
| CC(=O)O[C@H]1C(=O)OC[C@H]1CCO | 2.1 |